Conformers of C[C@@H]1C[C@@H](CO)C[C@@]1(CCO)N[C@H]1CNC[C@H](C=O)C1, calculated (isolated molecules, atoms numbered as in the SMILES, hydrogens last, from a machine-learned potential, ±0.004 eV)

| conformer | shape | ΔE (eV) |
| --- | --- | --- |
| 1 | C3-C4-C5-O6 58°; C4-C5-O6-H30 -71°; C7-C8-C9-C10 174°; C8-C9-C10-O11 -61°; C9-C10-O11-H37 45°; N12 on C13 equatorial; C18 on C17 axial; hydrogen bond O11-H···N12 1.91 Å | 0.000 |
| 2 | C3-C4-C5-O6 173°; C4-C5-O6-H30 166°; C7-C8-C9-C10 -173°; C8-C9-C10-O11 -173°; C9-C10-O11-H37 -177°; N12 on C13 axial; C18 on C17 equatorial; hydrogen bond N15-H···O6 2.29 Å | 0.042 |
| 3 | C3-C4-C5-O6 55°; C4-C5-O6-H30 82°; C7-C8-C9-C10 55°; C8-C9-C10-O11 -84°; C9-C10-O11-H37 -66°; hydrogen bond O6-H···O19 2.08 Å | 0.110 |
| 4 | C3-C4-C5-O6 -174°; C4-C5-O6-H30 -58°; C7-C8-C9-C10 -180°; C8-C9-C10-O11 79°; C9-C10-O11-H37 -176°; N12 on C13 equatorial; C18 on C17 axial | 0.130 |
| 5 | C3-C4-C5-O6 61°; C4-C5-O6-H30 0°; C7-C8-C9-C10 -170°; C8-C9-C10-O11 -164°; C9-C10-O11-H37 -62°; N12 on C13 equatorial; C18 on C17 axial; hydrogen bond O6-H···N12 1.89 Å | 0.172 |